# Computed isomers (gas phase, 298.15 K, machine-learned potential, ±0.009 eV)

## C11H10O4

isomer,ΔH relative to the lowest isomer listed (eV)
O=C(O)[C@@H]1C[C@@H](c2ccccc2)C(=O)O1,0.000
O=C(O)[C@@H]1C[C@H](c2ccccc2)C(=O)O1,0.033

## C6H9N

isomer,ΔH relative to the lowest isomer listed (eV)
C#CCC/C=N/C,0.000
C#CCC/C=N\C,0.216

## C5H8FNO

isomer,ΔH relative to the lowest isomer listed (eV)
C/C(=C/CF)C(N)=O,0.000
C/C(=C\CF)C(N)=O,0.063

## C10H20BNO2S

isomer,ΔH relative to the lowest isomer listed (eV)
OB(O)[C@@H]1CCC[C@H]2CCSC[C@@H]2NC1,0.000
OB(O)[C@@H]1CCC[C@@H]2CCSC[C@H]2NC1,0.021
OB(O)[C@@H]1CCC[C@@H]2CCSC[C@@H]2NC1,0.128
OB(O)[C@@H]1CCC[C@H]2CCSC[C@H]2NC1,0.311

## C8H12F2

isomer,ΔH relative to the lowest isomer listed (eV)
FC(F)[C@H]1[C@@H]2CCCC[C@@H]21,0.000
FC(F)[C@@H]1[C@@H]2CCCC[C@@H]21,0.163
FC(F)C1[C@@H]2CCCC[C@@H]12,1.307

## C6H11NO2S

isomer,ΔH relative to the lowest isomer listed (eV)
C/N=C(\CC(=O)OC)SC,0.000
C/N=C(/CC(=O)OC)SC,0.080